**Vibrations (computed, isolated molecules, harmonic)**

CC(=O)C1CCN(C(F)(F)F)CC1, C8H12F3NO:

Frequencies (harmonic, cm-1): 40, 56, 72, 115, 146, 158, 219, 246, 264, 285, 371, 412, 434, 455, 472, 483, 558, 599, 604, 621, 699, 783, 819, 830, 908, 952, 974, 977, 1000, 1026, 1059, 1075, 1143, 1146, 1147, 1184, 1189, 1210, 1257, 1272, 1305, 1312, 1322, 1342, 1382, 1390, 1393, 1400, 1417, 1435, 1476, 1479, 1487, 1495, 1507, 1521, 1770, 2977, 2978, 2995, 3042, 3045, 3065, 3098, 3114, 3116, 3129, 3132, 3163
Zero-point energy: 5.489 eV
Entropy at 298.15 K (vibrations below 60 cm^-1 counted as 60): 463.4 J/(mol K)
Rotational constants (GHz): 2.037, 0.381, 0.351

N#Cc1cnc2cc([C@H](/C=N/O)CC3CSCSC3)ccc2n1, C16H16N4OS2:

Frequencies (harmonic, cm-1): 9, 20, 32, 42, 58, 76, 104, 116, 140, 159, 166, 179, 183, 200, 234, 265, 282, 308, 317, 328, 348, 390, 403, 411, 416, 448, 459, 478, 497, 512, 547, 562, 621, 630, 658, 687, 693, 714, 747, 766, 778, 790, 807, 810, 826, 849, 859, 885, 909, 922, 930, 948, 959, 964, 999, 1000, 1003, 1052, 1077, 1102, 1119, 1143, 1147, 1160, 1192, 1201, 1209, 1214, 1233, 1256, 1274, 1284, 1288, 1292, 1303, 1311, 1341, 1364, 1369, 1377, 1398, 1403, 1434, 1439, 1443, 1455, 1471, 1483, 1498, 1524, 1589, 1610, 1666, 1698, 2286, 3018, 3020, 3027, 3046, 3047, 3077, 3084, 3096, 3100, 3117, 3130, 3184, 3185, 3188, 3210, 3840
Zero-point energy: 8.153 eV
Entropy at 298.15 K (vibrations below 60 cm^-1 counted as 60): 634.2 J/(mol K)
Rotational constants (GHz): 0.481, 0.081, 0.076

CS[C@]1(P(C)C)CC[C@H](NC(C)=O)C[C@H]1[N+](=O)[O-], C11H21N2O3PS:

Frequencies (harmonic, cm-1): 36, 47, 52, 68, 81, 97, 104, 112, 139, 163, 165, 178, 191, 200, 212, 221, 238, 262, 278, 286, 301, 309, 318, 359, 367, 402, 412, 426, 450, 534, 537, 619, 643, 663, 683, 726, 741, 750, 760, 799, 828, 847, 871, 881, 911, 924, 937, 955, 968, 978, 985, 996, 1002, 1024, 1059, 1062, 1113, 1142, 1164, 1167, 1206, 1254, 1263, 1306, 1309, 1320, 1335, 1341, 1346, 1353, 1362, 1380, 1397, 1405, 1410, 1424, 1463, 1473, 1475, 1478, 1479, 1485, 1487, 1490, 1493, 1496, 1502, 1544, 1607, 1748, 3035, 3039, 3040, 3041, 3044, 3056, 3059, 3087, 3098, 3103, 3110, 3116, 3120, 3124, 3136, 3139, 3140, 3142, 3146, 3155, 3637
Zero-point energy: 8.799 eV
Entropy at 298.15 K (vibrations below 60 cm^-1 counted as 60): 626.3 J/(mol K)
Rotational constants (GHz): 0.572, 0.230, 0.196

CC(=O)OCC(=O)CC=O, C6H8O4:

Frequencies (harmonic, cm-1): 47, 74, 94, 96, 105, 114, 217, 274, 304, 377, 452, 493, 524, 585, 610, 695, 766, 853, 880, 971, 1012, 1025, 1075, 1081, 1097, 1162, 1239, 1269, 1294, 1317, 1376, 1411, 1412, 1458, 1468, 1482, 1489, 1762, 1794, 1798, 2982, 3060, 3062, 3083, 3144, 3145, 3151, 3184
Zero-point energy: 3.742 eV
Entropy at 298.15 K (vibrations below 60 cm^-1 counted as 60): 431.2 J/(mol K)
Rotational constants (GHz): 1.713, 1.289, 0.903

CC(C)(CN)c1nsc(/C=N/[C@H]2CS2)n1, C9H14N4S2:

Frequencies (harmonic, cm-1): 27, 30, 56, 80, 99, 135, 156, 171, 214, 232, 261, 270, 278, 295, 311, 322, 349, 357, 414, 452, 514, 548, 575, 597, 660, 666, 723, 747, 772, 824, 849, 888, 917, 920, 933, 962, 967, 972, 1000, 1037, 1046, 1071, 1098, 1140, 1156, 1194, 1198, 1242, 1267, 1268, 1317, 1341, 1358, 1390, 1395, 1407, 1431, 1465, 1475, 1488, 1494, 1503, 1509, 1525, 1539, 1656, 1678, 3000, 3032, 3041, 3069, 3075, 3108, 3112, 3119, 3124, 3139, 3144, 3239, 3514, 3600
Zero-point energy: 6.295 eV
Entropy at 298.15 K (vibrations below 60 cm^-1 counted as 60): 530.3 J/(mol K)
Rotational constants (GHz): 1.402, 0.181, 0.174